Bonds broken and formed, calculated (gas phase, 298.15 K, bond dissociation enthalpies in kJ/mol, ±2 kJ/mol)

C#Cc1ncc(CN)cn1 + hydrogen sulfide (S) → NCS + C#Cc1ncccn1; broken C-C in C#Cc1ncc(CN)cn1 408.4, S-H in hydrogen sulfide (S) 380.5; formed C-S in NCS 288.9, C-H in C#Cc1ncccn1 480.1; ΔH 788.9 - 769.0 = 19.9 kJ/mol

NC(=O)CC=O + hydrogen sulfide (S) → O=CS + acetamide (CC(N)=O); broken C-C in NC(=O)CC=O 336.6, S-H in hydrogen sulfide (S) 380.5; formed C-S in O=CS 309.2, C-H in acetamide (CC(N)=O) 412.2; ΔH 717.1 - 721.4 = -4.3 kJ/mol

CCCCC(C)C(=O)OC + bromine (BrBr) → COC(=O)C(C)CCC(C)Br + hydrogen bromide (Br); broken C-H in CCCCC(C)C(=O)OC 413.4, Br-Br in bromine (BrBr) 192.5; formed C-Br in COC(=O)C(C)CCC(C)Br 297.6, H-Br in hydrogen bromide (Br) 364.7; ΔH 605.9 - 662.3 = -56.4 kJ/mol

Cc1ccc(C2C=COC2)cc1 + bromine (BrBr) → Cc1ccc(Br)cc1 + BrC1C=COC1; broken C-C in Cc1ccc(C2C=COC2)cc1 358.4, Br-Br in bromine (BrBr) 192.5; formed C-Br in Cc1ccc(Br)cc1 344.9, C-Br in BrC1C=COC1 229.6; ΔH 550.9 - 574.5 = -23.6 kJ/mol